Proton affinities (computed, isolated molecules, 298.15 K, from a machine-learned potential, ±0.4 kcal/mol)

O=C(O)C1C=CCOO1:

ion formed,atom,proton affinity (kcal/mol)
OC(=[OH+])C1C=CCOO1,O,197.5
O=C(O)C1C=CCO[OH+]1,O,185.4
O=C([OH2+])C1C=CCOO1,O,180.8

CC(=O)C(O)O:

ion formed,atom,proton affinity (kcal/mol)
CC(=[OH+])C(O)O,O,187.1
CC(=O)C(O)[OH2+],O,184.9

NCCC(N)=S:

ion formed,atom,proton affinity (kcal/mol)
NC(=S)CC[NH3+],N,226.1
NCCC(N)=[SH+],S,220.5

OC1=NCCO1:

ion formed,atom,proton affinity (kcal/mol)
OC1=[NH+]CCO1,N,221.9
OC1=NCC[OH+]1,O,175.5
[OH2+]C1=NCCO1,O,163.8

C=CC(C=O)COC:

ion formed,atom,proton affinity (kcal/mol)
C=CC(C=O)C[OH+]C,O,205.8
C=CC(C=[OH+])COC,O,205.3